Enthalpies of isomers (computed, isolated molecules, 298.15 K)

**C10H16BClN2O3 (±1.1 kJ/mol)**

isomer: enthalpy above the lowest of these (kJ/mol)
- C[C@H]1CC[C@@H]([C@H](CO)B(O)O)c2c(Cl)n[nH]c21: 6
- C[C@H]1CC[C@@H]([C@@H](CO)B(O)O)c2c(Cl)n[nH]c21: 9
- C[C@H]1CC[C@H]([C@H](CO)B(O)O)c2c(Cl)n[nH]c21: 5
- C[C@H]1CC[C@H]([C@@H](CO)B(O)O)c2c(Cl)n[nH]c21: 0

**C6H10S (±0.7 kJ/mol)**

- C=CC/C=C/CS: 0
- C=CC/C=C\CS: 5

**C10H19BO2 (±1 kJ/mol)**

- OB(O)[C@H]1C[C@@H]2CCCCC[C@@H]2C1: 2
- OB(O)C1C[C@H]2CCCCC[C@@H]2C1: 4
- OB(O)[C@@H]1C[C@@H]2CCCCC[C@@H]2C1: 0

**C11H14O2 (±1 kJ/mol)**

- Cc1ccc([C@H](O)/C=C/CO)cc1: 0
- Cc1ccc([C@H](O)/C=C\CO)cc1: 4

**C16H25NO (±3 kJ/mol)**

- c1cc(CCC[C@]23CCCC[C@H]2COCC3)c[nH]1: 45
- OCCc1ccnc(CCCC2CCCCC2)c1: 0
- Nc1ccc(CCC[C@]23CCCC[C@H]2CCC3)o1: 35

**C11H7ClO2 (±3 kJ/mol)**

- O=c1ccoc(-c2ccc(Cl)cc2)c1: 0
- O=Cc1ccc(-c2ccc(Cl)cc2)o1: 2
- CC#CC(=O)C(=O)c1ccc(Cl)cc1: 140

**C11H11NS (±2 kJ/mol)**

- Nc1cscc1Cc1ccccc1: 45
- CCc1ccc2ccc(S)cc2n1: 7
- Sc1c[nH]c2cc(C3CC3)ccc12: 108
- C=Cc1ccc2c(SC)c[nH]c2c1: 80
- Sc1ccc2c(C3CC3)c[nH]c2c1: 110
- CSc1ccc2ccc(C)cc2n1: 0
- CCc1ccc2ccc(S)nc2c1: 1
- CSc1ccc2ccc(C)nc2c1: 7

**C14H12BrN5O2 (±1.3 kJ/mol)**

- CO[C@H]1c2ccc(C#N)cc2C[C@@H](C(=O)c2nn[nH]n2)[C@@H]1Br: 11
- CO[C@H]1c2ccc(C#N)cc2C[C@@H](C(=O)c2nn[nH]n2)[C@H]1Br: 5
- CO[C@H]1c2ccc(C#N)cc2C[C@H](C(=O)c2nn[nH]n2)[C@@H]1Br: 0
- CO[C@H]1c2ccc(C#N)cc2C[C@H](C(=O)c2nn[nH]n2)[C@H]1Br: 11